**Molecules in contact (calculated, gas phase, best geometry found, against the relaxed molecules far apart, ±0.4 kJ/mol)**

| pair | binding energy (kJ/mol) |
| --- | --- |
| C#C[C@@H](Cl)CC with Br | 16 |

15
C#C[C@@H](Cl)CC and Br, binding energy 16 kJ/mol
C 0.690 -1.980 -2.021
C 0.615 -1.344 -1.002
C 0.503 -0.543 0.207
Cl 2.061 -0.641 1.122
C 0.167 0.916 -0.069
C -1.213 1.055 -0.696
H 0.761 -2.551 -2.914
H -0.239 -0.979 0.874
H 0.208 1.453 0.878
H 0.936 1.331 -0.721
H -1.983 0.668 -0.029
H -1.435 2.102 -0.893
H -1.272 0.511 -1.638
Br -0.515 0.150 3.775
H 0.717 -0.148 3.129